Isomers of C6H9NO3S, calculated (gas phase, 298.15 K, from a machine-learned potential, ±0.2 kcal/mol)

isomer	ΔH relative to the lowest isomer listed (kcal/mol)
C=C[C@H](S/C=C\CO)[N+](=O)[O-]	0.0
C=C[C@H](S/C=C/CO)[N+](=O)[O-]	0.6